Computed positions (Å), relaxed molecules. Atoms in the order of the SMILES, hydrogens last

atom  x (Å)   y (Å)   z (Å)
O1    1.046   0.768   -4.254
C2    0.407   -0.482  -4.112
C3    0.785   -1.192  -2.820
C4    0.342   -0.463  -1.592
C5    0.397   -0.898  -0.240
C6    -0.121  0.142   0.465
C7    -0.364  0.364   1.885
C8    -1.022  1.505   2.339
C9    -1.222  1.657   3.706
N10   -0.822  0.772   4.623
C11   -0.191  -0.316  4.174
C12   0.062   -0.565  2.833
O13   -0.463  1.135   -0.377
N14   -0.165  0.742   -1.675
H15   0.694   1.337   -3.562
H16   -0.680  -0.376  -4.170
H17   0.731   -1.088  -4.957
H18   0.345   -2.191  -2.811
H19   1.869   -1.316  -2.781
H20   0.755   -1.839  0.134
H21   -1.370  2.256   1.647
H22   -1.730  2.534   4.083
H23   0.131   -1.024  4.926
H24   0.585   -1.464  2.539

Bonds of each atom but hydrogen, with their lengths:
O1: C2 1.411, H15 0.963
C2: O1 1.411, C3 1.522, H16 1.094, H17 1.089
C3: C2 1.522, C4 1.495, H18 1.092, H19 1.092
C4: C3 1.495, C5 1.421, N14 1.310
C5: C4 1.421, C6 1.359, H20 1.074
C6: C5 1.359, C7 1.458, O13 1.346
C7: C6 1.458, C8 1.393, C12 1.394
C8: C7 1.393, C9 1.390, H21 1.079
C9: C8 1.390, N10 1.336, H22 1.081
N10: C9 1.336, C11 1.335
C11: N10 1.335, C12 1.387, H23 1.082
C12: C7 1.394, C11 1.387, H24 1.081
O13: C6 1.346, N14 1.389
N14: C4 1.310, O13 1.389

Aromatic bonds: C4:C5, C4:N14, C5:C6, C6:O13, C7:C8, C7:C12, C8:C9, C9:N10, N10:C11, C11:C12, O13:N14

SMILES: OCCc1cc(-c2ccncc2)on1


atom  x (Å)   y (Å)   z (Å)
O1    -1.906  -0.059  3.072
N2    -1.337  0.936   2.650
O3    -1.528  2.077   3.040
C4    -0.320  0.735   1.563
C5    0.800   -0.161  2.067
C6    1.807   -0.392  0.945
C7    1.132   -1.001  -0.282
C8    0.003   -0.105  -0.744
O9    -0.727  -0.751  -1.830
S10   -0.341  -0.354  -3.291
O11   -1.093  -1.204  -4.129
O12   1.060   -0.203  -3.396
O13   -0.920  1.114   -3.400
C14   -1.019  0.142   0.348
H15   0.048   1.738   1.354
H16   1.278   0.298   2.933
H17   0.366   -1.110  2.386
H18   2.276   0.557   0.671
H19   2.603   -1.047  1.293
H20   1.843   -1.135  -1.095
H21   0.712   -1.978  -0.033
H22   0.399   0.842   -1.116
H23   -1.857  1.055   -3.623
H24   -1.481  -0.805  0.628
H25   -1.798  0.814   -0.011

Bonds of each atom but hydrogen, with their lengths:
O1: N2 1.221
N2: O1 1.221, O3 1.221, C4 1.502
O3: N2 1.221
C4: N2 1.502, C5 1.520, C14 1.522, H15 1.089
C5: C4 1.520, C6 1.525, H16 1.090, H17 1.091
C6: C5 1.525, C7 1.527, H18 1.093, H19 1.088
C7: C6 1.527, C8 1.514, H20 1.088, H21 1.092
C8: C7 1.514, O9 1.459, C14 1.516, H22 1.092
O9: C8 1.459, S10 1.562
S10: O9 1.562, O11 1.411, O12 1.413, O13 1.582
O11: S10 1.411
O12: S10 1.413
O13: S10 1.582, H23 0.965
C14: C4 1.522, C8 1.516, H24 1.090, H25 1.090

Double bonds: O1=N2, S10=O11, S10=O12

C8 [C@@H]: H22, O9, C14 clockwise seen from C7

SMILES: O=[N+]([O-])[C@H]1CCC[C@@H](OS(=O)(=O)O)C1


atom  x (Å)   y (Å)   z (Å)
F1    -0.036  2.125   -4.336
C2    0.090   1.044   -3.558
C3    -0.027  1.122   -2.233
C4    0.106   -0.044  -1.390
C5    -0.013  -0.015  -0.048
C6    0.139   -1.202  0.767
C7    0.014   -1.284  2.103
C8    -0.334  -0.158  3.006
Cl9   1.071   0.271   4.047
H10   0.290   0.144   -4.121
H11   -0.228  2.084   -1.780
H12   0.313   -0.990  -1.879
H13   -0.217  0.932   0.434
H14   0.388   -2.110  0.230
H15   0.188   -2.236  2.586
H16   -0.611  0.746   2.476
H17   -1.132  -0.428  3.691

Bonds of each atom but hydrogen, with their lengths:
F1: C2 1.338
C2: F1 1.338, C3 1.332, H10 1.080
C3: C2 1.332, C4 1.445, H11 1.082
C4: C3 1.445, C5 1.348, H12 1.085
C5: C4 1.348, C6 1.448, H13 1.082
C6: C5 1.448, C7 1.344, H14 1.084
C7: C6 1.344, C8 1.485, H15 1.082
C8: C7 1.485, Cl9 1.800, H16 1.084, H17 1.086
Cl9: C8 1.800

Double bonds: C2=C3, C4=C5, C6=C7

C2=C3 E: F1 and C4 on opposite sides
C4=C5 E: C3 and C6 on opposite sides
C6=C7 Z: C5 and C8 on the same side

SMILES: F/C=C/C=C/C=C\CCl


atom  x (Å)   y (Å)   z (Å)
C1    -0.975  -1.396  2.319
C2    -0.417  -1.235  0.930
O3    -0.204  -2.182  0.207
C4    -0.149  0.187   0.481
C5    0.408   0.266   -0.927
C6    1.863   -0.134  -1.019
O7    0.398   1.647   -1.379
N8    -0.857  2.125   -1.769
O9    -1.790  1.357   -1.743
O10   -0.835  3.278   -2.094
H11   -1.920  -0.858  2.402
H12   -0.292  -0.960  3.048
H13   -1.127  -2.448  2.535
H14   -1.094  0.730   0.549
H15   0.536   0.660   1.189
H16   -0.200  -0.325  -1.606
H17   2.214   -0.060  -2.045
H18   2.476   0.512   -0.391
H19   1.965   -1.163  -0.684

Bonds of each atom but hydrogen, with their lengths:
C1: C2 1.506, H11 1.091, H12 1.090, H13 1.085
C2: C1 1.506, O3 1.210, C4 1.515
O3: C2 1.210
C4: C2 1.515, C5 1.516, H14 1.092, H15 1.093
C5: C4 1.516, C6 1.512, O7 1.453, H16 1.086
C6: C5 1.512, H17 1.087, H18 1.090, H19 1.087
O7: C5 1.453, N8 1.398
N8: O7 1.398, O9 1.209, O10 1.198
O9: N8 1.209
O10: N8 1.198

Double bonds: C2=O3, N8=O9

C5 [C@H]: H16, C6, O7 anticlockwise seen from C4

SMILES: CC(=O)C[C@H](C)O[N+](=O)[O-]